**Electron affinities of radicals, calculated (gas phase, 298.15 K, ±0.02 eV)**

radical	anion	electron affinity (eV)
[C]#CC(CCS)CSC	[C-]#CC(CCS)CSC	3.425
C#CC(CC[S])CSC	C#CC(CC[S-])CSC	2.373